Bond dissociation enthalpies of C=CC(OC)OC=CC(C)=O (calculated, gas phase, 298.15 K, machine-learned potential, ±0.5 kcal/mol)

bond	radicals formed	bond dissociation enthalpy (kcal/mol)
C-O	C=C[CH]OC + CC(=O)C=C[O]	54.1
C-O	C=C[CH]OC=CC(C)=O + methoxy radical, C[O]	76.1
C-C	C=CC(OC)OC=C[C]=O + methyl radical, [CH3]	83.0
C-O	C=CC([O])OC=CC(C)=O + methyl radical, [CH3]	85.3
C-H	C=C[C](OC)OC=CC(C)=O + hydrogen atom, [H]	86.4
C-H	[CH2]C(=O)C=COC(C=C)OC + hydrogen atom, [H]	96.8
C-H	[CH2]OC(C=C)OC=CC(C)=O + hydrogen atom, [H]	98.4
C-C	vinyl radical, [CH]=C + CO[CH]OC=CC(C)=O	100.5
C-C	[CH]=COC(C=C)OC + acetyl radical, C[C]=O	100.8
C-O	C=CC([O])OC + [CH]=CC(C)=O	101.6
C-H	C=CC(OC)O[C]=CC(C)=O + hydrogen atom, [H]	109.4
C-H	C=[C]C(OC)OC=CC(C)=O + hydrogen atom, [H]	110.9
C-H	[CH]=CC(OC)OC=CC(C)=O + hydrogen atom, [H]	112.0
C-H	C=CC(OC)OC=[C]C(C)=O + hydrogen atom, [H]	112.6